## Geometry, calculated (isolated molecules, Å, at the energy minimum)

17
C4H6F3NO2S
C -0.1543 0.1955 0.8368
H -0.7583 3.5265 -0.4662
O 1.1525 1.4334 -1.0692
C -0.7303 2.7145 0.2556
S -0.2582 1.2379 -0.6534
H 0.1640 -1.9676 1.3363
H -1.7181 2.5674 0.6894
O 0.8107 -1.5651 -0.6077
N 1.2191 -0.0950 1.2594
H 1.8323 0.3027 0.5379
C -0.0548 -2.4091 -1.1992
F -0.1847 -3.5545 -0.5221
C 0.4320 -1.1471 0.6855
H 0.0155 2.9115 1.0226
H -0.8836 0.4184 1.6044
F 0.3959 -2.6830 -2.4041
F -1.2798 -1.8864 -1.3061
SMILES: C[S@@](=O)[C@@H]1N[C@@H]1OC(F)(F)F

15
C3H6N2O3S
C 0.1610 1.3787 1.6953
N -0.9449 -2.0257 -0.5446
C -0.3932 0.4336 -0.7460
H -0.9096 1.5562 1.7907
H 1.1641 -0.0027 -1.9716
N 0.1855 -0.2764 -1.8714
H 0.4134 0.3511 1.9464
H 0.7113 2.0720 2.3258
C 0.0718 -0.9567 -0.6034
O -0.6744 -2.9751 0.1762
H 0.9499 -1.2065 -0.0292
O -1.9722 -1.8739 -1.1785
S 0.6558 1.6998 0.0016
H -1.4501 0.6549 -0.8170
O 2.0316 1.1709 -0.1743
SMILES: C[S@@](=O)[C@H]1N[C@@H]1[N+](=O)[O-]

25
C6H15NOSSi
H 0.1227 -1.4556 1.0544
H -0.1745 2.4934 -2.3815
C -2.6107 0.9848 -0.7980
H 0.1377 -1.7543 -1.8099
H 2.2188 0.5327 0.6661
H -3.2925 0.8448 -1.6382
C 2.0120 -1.3978 3.1917
H -0.8104 1.3242 -3.5377
H 2.4037 -1.2661 4.1967
H 2.8186 -1.3826 2.4615
C -0.2011 1.4338 -2.6392
N 1.5428 -0.0595 0.1795
H -1.3715 -2.0036 -0.9228
H -3.0084 0.4256 0.0501
H -1.4168 -1.5587 -2.6247
C 0.2214 0.6483 0.2506
H -2.6218 2.0435 -0.5352
H 0.8151 1.1197 -2.8791
S 0.9188 -0.0109 2.8643
Si -0.8880 0.4149 -1.2378
H 0.2745 1.6233 0.7302
H 1.4435 -2.3245 3.1292
C -0.8847 -1.3952 -1.6865
O 1.7910 1.1889 2.7553
C 0.5599 -0.4693 1.1611
SMILES: C[S@@](=O)[C@@H]1N[C@H]1[Si](C)(C)C

25
C6H15NOSSi
H 2.9236 -2.2895 -0.4266
C 2.2770 0.8242 0.3811
C 1.9376 -2.2001 0.0320
C -0.9456 0.8166 1.1899
Si 1.1910 -0.5266 -0.3065
H -2.6279 0.7132 -1.0467
O -3.2953 -0.3038 1.4609
H 1.9419 1.8135 0.0658
H 2.0490 -2.3578 1.1053
C -0.4679 -0.4324 0.5503
H 1.3116 -3.0013 -0.3627
H 0.4687 0.6840 -2.3482
H 0.2548 -1.0563 -2.5430
C -2.9572 1.5346 -0.4140
H 2.2742 0.7938 1.4714
H -0.3858 1.7444 1.1526
H 3.3063 0.7019 0.0411
H -2.3807 2.4380 -0.6103
H -4.0166 1.7305 -0.5582
H 1.8588 -0.3436 -2.6874
H -1.2099 -0.7405 2.4296
H -1.2806 -1.0795 0.2259
C 0.9171 -0.2888 -2.1395
N -0.4169 -0.2343 2.0358
S -2.7272 1.0599 1.3013
SMILES: C[S@@](=O)[C@H]1N[C@@H]1[Si](C)(C)C

25
C6H15NOSSi
C -0.4082 1.2820 0.1486
C -1.8520 1.1103 -0.1561
H 2.4246 1.9229 1.2130
C 2.5074 1.1494 0.4476
H -2.7574 0.0383 -2.6359
S -2.5736 -0.5163 -0.3346
O -1.6844 -1.4278 0.4338
H 2.6430 1.6468 -0.5148
H -1.1201 -0.5771 -2.2291
H 0.7692 -0.0007 2.8996
N -1.4717 1.5136 1.1834
H 0.4354 -1.9590 -0.9125
C 0.8556 -0.7561 2.1163
C 1.2243 -1.2099 -0.9256
H -2.3810 1.8582 -0.7375
H -0.0331 2.2367 -0.2125
C -2.1886 -0.7044 -2.0780
H 0.0027 -1.4284 2.1760
H 1.7627 -1.3296 2.3177
Si 0.9958 0.0424 0.4397
H 2.1834 -1.7150 -0.7936
H 3.4114 0.5741 0.6528
H -2.5022 -1.7040 -2.3686
H 1.2456 -0.7314 -1.9071
H -1.4889 0.6850 1.7774
SMILES: C[S@@](=O)[C@H]1N[C@H]1[Si](C)(C)C